# Molecules in contact, computed (gas phase, best geometry found, against the relaxed molecules far apart, machine-learned potential, ±0.004 eV)

{"pair": "C/C=C/CN with c1ccsc1", "interaction_energy_ev": -0.163, "closest_contact": "H···C 2.72 Å"}
{"pair": "CCO with CBr", "interaction_energy_ev": -0.178, "closest_contact": "H···H 2.40 Å"}
{"pair": "C=C[C@@H]([SiH3])C=O with FC(F)F", "interaction_energy_ev": -0.194, "closest_contact": "O···H 2.31 Å"}
{"pair": "C[SiH2]C#N with Cc1ccccc1", "interaction_energy_ev": -0.212, "closest_contact": "H···C 2.76 Å"}
{"pair": "[C-]#[N+]CC#CC with Nc1ccccc1", "interaction_energy_ev": -0.218, "closest_contact": "H···N 2.53 Å"}
{"pair": "C[S@@](=O)C=C=O with Cc1ccccc1", "interaction_energy_ev": -0.298, "closest_contact": "O···H 2.45 Å"}